Geometry (calculated, isolated molecules, Å, at the energy minimum)

C=CCCCCc1ccc(C)cc1, C13H18

Rotational constants (GHz): 1.378, 0.335, 0.300

31
C=CCCCCc1ccc(C)cc1 C13H18
C 4.184 -2.361 -1.596
C 3.179 -2.056 -0.777
C 1.742 -2.379 -1.037
C 0.881 -1.123 -1.160
C -0.586 -1.447 -1.397
C -1.463 -0.200 -1.553
C -1.482 0.659 -0.318
C -2.223 0.280 0.801
C -2.212 1.046 1.961
C -1.459 2.216 2.042
C -1.466 3.062 3.284
C -0.716 2.594 0.924
C -0.730 1.829 -0.237
H 4.009 -2.896 -2.520
H 5.204 -2.087 -1.366
H 3.392 -1.514 0.140
H 1.350 -2.991 -0.220
H 1.662 -2.975 -1.949
H 1.259 -0.508 -1.981
H 0.983 -0.524 -0.252
H -0.681 -2.061 -2.296
H -0.963 -2.048 -0.565
H -1.099 0.389 -2.397
H -2.481 -0.509 -1.796
H -2.817 -0.625 0.765
H -2.797 0.731 2.815
H -1.768 2.480 4.153
H -2.162 3.896 3.184
H -0.479 3.480 3.479
H -0.120 3.498 0.963
H -0.143 2.143 -1.092

C=CCCCCc1ccc(OC)cc1, C13H18O

Rotational constants (GHz): 1.567, 0.295, 0.275

32
C=CCCCCc1ccc(OC)cc1 C13H18O
C -2.113 2.672 2.869
C -0.783 2.640 2.792
C 0.014 1.464 2.323
C 0.920 1.795 1.134
C 0.178 2.348 -0.079
C -0.877 1.397 -0.652
C -0.314 0.063 -1.062
C 0.611 -0.029 -2.109
C 1.157 -1.242 -2.486
C 0.789 -2.412 -1.816
O 1.377 -3.557 -2.258
C 1.002 -4.755 -1.611
C -0.128 -2.348 -0.775
C -0.666 -1.110 -0.412
H -2.709 1.812 2.590
H -2.640 3.549 3.217
H -0.219 3.523 3.078
H 0.643 1.107 3.143
H -0.663 0.646 2.071
H 1.667 2.527 1.452
H 1.466 0.894 0.848
H -0.310 3.288 0.187
H 0.907 2.581 -0.858
H -1.672 1.244 0.079
H -1.342 1.877 -1.516
H 0.904 0.867 -2.642
H 1.867 -1.313 -3.297
H 1.553 -5.548 -2.104
H -0.069 -4.940 -1.711
H 1.268 -4.732 -0.552
H -0.435 -3.235 -0.243
H -1.383 -1.074 0.399

C=CCCCCc1cccs1, C10H14S

Rotational constants (GHz): 1.579, 0.451, 0.413

25
C=CCCCCc1cccs1 C10H14S
C -3.726 -1.470 0.450
C -2.732 -1.702 -0.406
C -1.987 -0.641 -1.151
C -0.505 -0.603 -0.786
C 0.262 0.438 -1.587
C 1.741 0.520 -1.203
C 1.961 0.916 0.224
C 2.538 0.189 1.227
C 2.549 0.866 2.479
C 1.974 2.101 2.406
S 1.421 2.440 0.819
H -4.068 -0.462 0.647
H -4.222 -2.274 0.972
H -2.412 -2.726 -0.576
H -2.439 0.333 -0.946
H -2.081 -0.816 -2.227
H -0.404 -0.396 0.282
H -0.062 -1.590 -0.955
H 0.185 0.208 -2.653
H -0.202 1.418 -1.445
H 2.248 1.224 -1.866
H 2.212 -0.453 -1.353
H 2.939 -0.801 1.070
H 2.961 0.455 3.388
H 1.846 2.826 3.191

C=CCCCP(=O)(OC)OC, C7H15O3P

Rotational constants (GHz): 1.513, 0.488, 0.447

26
C=CCCCP(=O)(OC)OC C7H15O3P
C -3.178 -1.182 -2.061
C -1.994 -1.765 -1.882
C -0.695 -1.239 -2.407
C 0.309 -0.935 -1.293
C -0.174 0.186 -0.375
P 1.026 0.618 0.873
O 2.359 0.967 0.379
O 0.360 1.762 1.756
C 0.676 3.129 1.469
O 0.942 -0.628 1.839
C 1.898 -0.721 2.903
H -3.270 -0.265 -2.630
H -4.084 -1.607 -1.653
H -1.941 -2.683 -1.304
H -0.252 -1.976 -3.081
H -0.879 -0.336 -2.993
H 1.268 -0.654 -1.729
H 0.481 -1.836 -0.701
H -1.109 -0.080 0.120
H -0.360 1.094 -0.955
H 1.745 3.244 1.316
H 0.349 3.709 2.325
H 0.141 3.462 0.580
H 2.905 -0.586 2.515
H 1.790 -1.712 3.329
H 1.686 0.032 3.660

C=CCCCc1ccc(C#N)cc1, C12H13N

Rotational constants (GHz): 1.645, 0.412, 0.363

26
C=CCCCc1ccc(C#N)cc1 C12H13N
C 1.151 -2.953 0.661
C 2.051 -2.114 0.150
C 1.766 -1.099 -0.913
C 2.148 0.320 -0.489
C 1.344 0.838 0.707
C -0.126 0.947 0.408
C -1.045 0.060 0.968
C -2.397 0.145 0.665
C -2.848 1.130 -0.213
C -4.243 1.222 -0.534
N -5.369 1.297 -0.795
C -1.941 2.028 -0.780
C -0.595 1.930 -0.467
H 1.420 -3.673 1.421
H 0.124 -2.948 0.319
H 3.073 -2.150 0.517
H 2.334 -1.353 -1.811
H 0.708 -1.139 -1.183
H 2.009 0.996 -1.336
H 3.210 0.347 -0.236
H 1.490 0.174 1.560
H 1.726 1.820 0.992
H -0.695 -0.706 1.646
H -3.104 -0.545 1.103
H -2.297 2.793 -1.455
H 0.104 2.631 -0.905

CC#CCCCB(O)O, C6H11BO2

Rotational constants (GHz): 2.065, 1.043, 0.724

20
CC#CCCCB(O)O C6H11BO2
C 1.810 -0.693 2.687
C 1.409 -0.883 1.295
C 1.074 -1.024 0.142
C 0.674 -1.218 -1.254
C -0.724 -0.690 -1.600
C -0.869 0.840 -1.549
B -1.358 1.490 -0.193
O -2.166 2.588 -0.282
O -1.044 1.039 1.053
H 2.704 -0.077 2.747
H 1.019 -0.200 3.250
H 2.019 -1.651 3.160
H 0.718 -2.286 -1.473
H 1.408 -0.733 -1.900
H -1.455 -1.171 -0.948
H -0.941 -1.035 -2.612
H 0.085 1.301 -1.830
H -1.574 1.160 -2.318
H -2.382 2.927 0.590
H -0.407 0.315 1.034